**Computed bond lengths and angles of O=CN1CCC[C@H](S)[C@]2(S(=O)(=O)c3nc[nH]n3)CCC[C@@]12F (isolated molecules, atoms numbered as in the SMILES, hydrogens last)**

bond: length (Å)
O1=C2: 1.210
C2-N3: 1.374
N3-C4: 1.464
C4-C5: 1.522
C5-C6: 1.544
C6-C7: 1.533
C7-S8: 1.828
C7-C9: 1.564
C9-S10: 1.839
S10=O11: 1.429
S10=O12: 1.429
S10-C13: 1.770
C13:N14: 1.357
N14:C15: 1.316
C15:N16: 1.346
N16:N17: 1.342
C9-C18: 1.540
C18-C19: 1.542
C19-C20: 1.539
C20-C21: 1.522
C21-F22: 1.424
C21-N3: 1.412
C21-C9: 1.565
N17:C13: 1.322

angle: value (degrees)
O1-C2-N3: 124.4
C2-N3-C4: 118.0
C2-N3-C21: 121.1
C4-N3-C21: 120.0
N3-C4-C5: 114.4
C4-C5-C6: 116.8
C5-C6-C7: 115.6
C6-C7-S8: 108.7
C6-C7-C9: 116.6
S8-C7-C9: 113.3
C7-C9-S10: 106.5
C7-C9-C18: 116.7
C7-C9-C21: 116.5
S10-C9-C18: 107.9